Relaxed molecules, calculated positions (Å). Atoms in no particular order

{"atoms": ["C", "H", "C", "H", "H", "H", "C", "C", "C", "C", "H", "H", "O", "O", "H", "H", "H", "Cl", "C", "H", "H", "C", "C", "C"],
 "positions": [[0.207, 0.152, -0.835], [-3.067, 1.799, 2.295], [-1.153, -0.131, -0.706], [1.793, -2.669, -2.043], [-1.67, 2.779, 2.744], [1.817, 1.379, -0.138], [0.76, 1.165, -0.059], [-1.391, 1.608, 0.964], [1.994, -2.186, -0.002], [-0.032, 1.883, 0.83], [-2.69, 3.262, 1.394], [-1.602, -0.905, -1.315], [2.817, -1.392, 0.372], [1.672, -3.291, 0.696], [0.416, 2.664, 1.431], [2.068, -0.194, -1.814], [-2.991, 0.359, 0.271], [0.436, -0.662, -3.426], [1.087, -0.655, -1.747], [0.26, -2.576, -1.189], [2.224, -3.282, 1.489], [-1.937, 0.589, 0.182], [-2.251, 2.404, 1.904], [1.232, -2.102, -1.299]]}

SMILES: Cc1ccc([C@H](Cl)CC(=O)O)cc1


{"atoms": ["C", "H", "H", "H", "H", "C", "C", "N", "H", "C", "C", "N", "H", "C", "C"],
 "positions": [[1.957, -0.737, 3.108], [-1.036, 2.633, -2.086], [2.345, 0.174, 3.557], [-2.131, 0.791, -3.407], [2.794, -1.392, 2.875], [-0.968, 1.598, -1.778], [-1.572, 0.587, -2.508], [-0.273, 1.363, -0.666], [1.328, -1.241, 3.84], [-0.188, 0.081, -0.286], [-1.421, -0.702, -2.019], [-0.733, -0.972, -0.911], [-1.861, -1.55, -2.527], [1.195, -0.438, 1.904], [0.563, -0.196, 0.905]]}

SMILES: CC#Cc1ncccn1


{"atoms": ["C", "F", "H", "H", "C", "C", "H", "H", "C", "H", "H", "C", "F", "F", "C", "N", "C", "C"],
 "positions": [[0.357, -0.502, -2.728], [-1.166, 1.438, 3.16], [-0.286, -0.538, -4.503], [-2.103, 0.866, 0.959], [-0.1, 0.253, 1.428], [0.183, -0.242, -1.289], [2.184, -0.845, -0.807], [1.933, -0.401, 1.618], [-1.029, 0.239, -0.788], [-1.842, 0.416, -1.477], [1.343, -0.869, -3.022], [1.244, -0.474, -0.417], [0.882, 0.851, 3.481], [-0.681, -0.624, 3.532], [-0.266, 0.485, 2.901], [-0.589, -0.307, -3.56], [1.108, -0.229, 0.943], [-1.171, 0.486, 0.567]]}

SMILES: N=Cc1ccc(C(F)(F)F)cc1


{"atoms": ["H", "H", "H", "C", "C", "O", "C", "O", "H", "C", "C", "H", "C", "H", "C", "C", "H", "C", "C", "H", "H", "C", "H", "O", "H", "H"],
 "positions": [[-0.656, 1.383, -0.699], [2.015, -2.537, -5.457], [0.324, -2.534, -1.36], [-1.264, 2.293, 3.314], [0.385, 1.795, 1.627], [-0.349, 0.751, -1.355], [-0.213, 2.7, 2.502], [1.669, -1.783, -4.966], [1.547, -0.188, 0.295], [0.718, -1.204, -2.913], [-1.715, 0.977, 3.248], [1.212, 2.113, 1.005], [0.269, -1.505, -1.695], [-2.527, 0.651, 3.882], [-1.119, 0.079, 2.372], [-0.302, -0.518, -0.736], [0.566, -1.489, 0.977], [-0.061, 0.476, 1.551], [1.274, -2.268, -3.769], [0.146, 3.717, 2.552], [-1.317, -0.846, -0.474], [0.53, -0.482, 0.556], [-1.471, -0.944, 2.328], [1.381, -3.434, -3.478], [0.683, -0.198, -3.302], [-1.727, 2.992, 3.996]]}

SMILES: O=C(O)/C=C/[C@H](O)Cc1ccccc1